Tautomeric equilibria (computed, gas phase, 298.15 K, ±2 kJ/mol)

| tautomer A | tautomer B | ΔH (A to B) (kJ/mol) | ΔG (A to B) (kJ/mol) |
| --- | --- | --- | --- |
| CON1CC(C(N)=O)C=C1O | CON1CC(C(N)=O)CC1=O | -77 | -79 |
| CON1CC(=C(N)O)C=C1O | CON1CC(C(N)=O)CC1=O | -166 | -167 |
| CON1CC(C(=N)O)C=C1O | CON1CC(C(N)=O)CC1=O | -125 | -129 |
| CON1CC(=C(N)O)CC1=O | CON1CC(C(N)=O)CC1=O | -94 | -93 |
| CON1CC(C2CC2)C=C1O | CON1CC(C2CC2)CC1=O | -85 | -86 |
| CON1CC(CO)C=C1O | CON1CC(CO)CC1=O | -79 | -81 |
| CON1CC(Cc2ccccc2)C=C1O | CON1CC(Cc2ccccc2)CC1=O | -83 | -84 |
| CON1CC(F)C=C1O | CON1CC(F)CC1=O | -75 | -76 |
| CON1CC(O)C=C1O | CON1CC(O)CC1=O | -77 | -77 |
| CON1CC(S)C=C1O | CON1CC(S)CC1=O | -77 | -78 |
| CON1CC(c2ccccc2)C=C1O | CON1CC(c2ccccc2)CC1=O | -80 | -80 |